# Computed reaction enthalpies from bond strengths (isolated molecules, 298.15 K, bond dissociation enthalpies in kcal/mol, from a machine-learned potential, ±0.5 kcal/mol)

NCC(=O)C=CC(=O)O + hydrogen chloride (Cl) -> NCl + CC(=O)C=CC(=O)O: ΔH 26.0 kcal/mol
  broken: N-C in NCC(=O)C=CC(=O)O 79.7, Cl-H in hydrogen chloride (Cl) 103.0
  formed: N-Cl in NCl 61.3, C-H in CC(=O)C=CC(=O)O 95.4

O=CCOC(=O)CCO + methane (C) -> CCC(=O)OCC=O + methanol (CO): ΔH 7.5 kcal/mol
  broken: C-C in O=CCOC(=O)CCO 85.7, C-H in methane (C) 104.7
  formed: C-C in CCC(=O)OCC=O 86.9, C-H in methanol (CO) 96.0